**Geometry, computed (isolated molecules, Å, at the energy minimum)**

CC(=O)OCOCOCCl, C5H9ClO4:

Rotational constants (GHz): 1.926, 0.664, 0.575

19
C5H9ClO4
C 0.3321 1.4340 2.1505
C -0.4076 1.3219 0.8558
O -0.2590 2.0218 -0.1086
O -1.2776 0.2794 0.8921
C -1.9176 -0.0305 -0.3362
O -1.0492 -0.5768 -1.2824
C -0.2361 -1.6128 -0.8117
O 0.9706 -1.1246 -0.2656
C 1.7603 -0.4514 -1.1824
Cl 2.5203 -1.5694 -2.3762
H 0.8317 2.3946 2.2031
H -0.3445 1.3016 2.9904
H 1.0691 0.6323 2.1850
H -2.3360 0.8630 -0.7885
H -2.6890 -0.7461 -0.0561
H -0.7127 -2.1690 -0.0065
H -0.0219 -2.2521 -1.6659
H 2.5726 0.0113 -0.6371
H 1.1942 0.2732 -1.7597

CN(CC(F)(F)F)[C@]1(F)CC[C@@](/C(Br)=N/O)([Si](C)(C)C)C1, C12H21BrF4N2OSi:

Rotational constants (GHz): 0.332, 0.149, 0.135

42
C12H21BrF4N2OSi
C 1.5668 -1.1839 -3.3281
N 1.5360 -1.0133 -1.8780
C 2.3734 -1.9820 -1.1966
C 3.7437 -1.4172 -0.8985
F 3.6884 -0.3741 -0.0676
F 4.3814 -1.0110 -2.0029
F 4.5103 -2.3515 -0.3183
C 0.2332 -0.8945 -1.3293
F -0.4481 -2.1535 -1.4517
C -0.6602 0.1227 -2.0252
C -1.6649 0.4934 -0.9415
C -0.7803 0.6565 0.3127
C -0.0048 1.9481 0.2545
Br -0.9862 3.5593 -0.0312
N 1.2513 1.9842 0.4353
O 1.8065 3.2543 0.4148
Si -1.7969 0.5686 1.9375
C -0.7608 1.2635 3.3228
C -2.2052 -1.2260 2.2717
C -3.4040 1.5025 1.7668
C 0.2018 -0.5382 0.1702
H 1.0583 -2.0999 -3.6457
H 2.6014 -1.2212 -3.6556
H 1.0967 -0.3315 -3.8097
H 1.9431 -2.2736 -0.2419
H 2.5142 -2.8939 -1.7823
H -1.1118 -0.2923 -2.9231
H -0.0630 0.9960 -2.2931
H -2.3583 -0.3364 -0.7862
H -2.2465 1.3821 -1.1725
H 2.7426 3.0644 0.5244
H 0.2088 0.7651 3.3730
H -0.5783 2.3301 3.1839
H -1.2586 1.1289 4.2844
H -1.3416 -1.7855 2.6315
H -2.5894 -1.7333 1.3850
H -2.9765 -1.2802 3.0424
H -3.2471 2.5681 1.6107
H -3.9962 1.3761 2.6753
H -3.9963 1.1224 0.9329
H -0.1714 -1.4084 0.7058
H 1.1885 -0.2850 0.5434